Calculated positions (Å) and forces (eV/Å, ±0.009), a distorted molecule. Atoms in the order of the SMILES, hydrogens last

C=C(C)CSSCCC

Energy above the relaxed shape: 0.28 eV

23
positions, forces
C -1.97 -1.84 -0.02 -0.61 1.24 0.68
C -1.87 -0.66 -0.67 0.88 -1.52 -0.41
C -1.04 -0.56 -1.92 0.65 0.36 0.13
C -2.51 0.57 -0.23 -1.53 -0.43 2.50
S -1.37 1.84 0.41 -0.35 0.84 -1.15
S -0.56 1.04 2.02 0.91 -0.79 0.67
C 0.94 0.17 1.37 0.27 0.51 1.39
C 2.01 1.11 0.77 -1.92 0.54 0.32
C 3.14 0.35 0.20 0.80 -0.70 0.71
H -1.45 -2.73 -0.32 0.03 -0.10 -0.17
H -2.56 -1.87 0.91 0.35 -0.17 -0.53
H -0.24 0.20 -1.82 -0.50 -0.28 0.05
H -0.56 -1.51 -2.12 -0.02 -0.14 -0.25
H -1.65 -0.26 -2.77 -0.03 -0.06 -0.10
H -3.07 1.03 -1.01 -0.25 0.53 -0.57
H -3.24 0.34 0.62 0.92 0.35 -1.14
H 0.60 -0.56 0.67 -0.10 -0.41 -0.42
H 1.32 -0.35 2.28 -0.18 0.26 -0.63
H 1.48 1.66 -0.01 0.20 0.08 -0.07
H 2.26 1.87 1.53 0.25 -0.42 -0.20
H 2.82 -0.35 -0.56 -0.07 -0.03 -0.18
H 3.62 -0.25 1.00 -0.04 0.17 -0.37
H 3.89 1.01 -0.21 0.34 0.18 -0.27

Bond to hydrogen, length, relaxed length, force on H away from its neighbour:
C1–H10 1.07 1.08 0.14
C1–H11 1.10 1.08 -0.63
C3–H12 1.11 1.09 -0.55
C3–H13 1.08 1.09 0.16
C3–H14 1.09 1.09 0.08
C4–H15 1.06 1.09 0.78
C4–H16 1.14 1.08 -1.50
C7–H17 1.07 1.09 0.59
C7–H18 1.11 1.09 -0.70
C8–H19 1.09 1.09 -0.01
C8–H20 1.10 1.09 -0.37
C9–H21 1.08 1.10 0.17
C9–H22 1.11 1.09 -0.38
C9–H23 1.08 1.09 0.45